Heats of reaction, computed (isolated molecules, 298.15 K, machine-learned potential, ±0.6 kcal/mol):

reaction: reaction enthalpy (kcal/mol); ΔG (kcal/mol)
- ethanol (CCO) + CCS(C)(=O)=O = CS(=O)(=O)CCCO + methane (C): -4.6; -1.4
- C=CCS(C)(=O)=O + water (O) = CS(=O)(=O)CCCO: -10.3; 1.7
- 1-propanol (CCCO) + dimethyl sulfone (CS(C)(=O)=O) = CS(=O)(=O)CCCO + methane (C): -5.5; -2.8
- CS(=O)(=O)CC(Cl)CO + hydrogen chloride (Cl) = CS(=O)(=O)CCCO + chlorine (ClCl): 28.9; 28.0